**Calculated heats of reaction (gas phase, 298.15 K, ±0.6 to 1.2 kcal/mol)**

reaction: type; ΔH (kcal/mol); ΔG (kcal/mol)
O=C(CO)CCF + ClCl -> O=C(CO)CC(F)Cl + Cl: chlorination of a saturated carbon; -30.5; -29.4
NN1CCCCC1 + ClCl -> NN1CCCC(Cl)C1 + Cl: chlorination of a saturated carbon; -31.5; -31.0
NS(=O)(=O)c1nc(C#CC(F)(F)F)oc1Br + Cl -> NS(=O)(=O)c1nc(C#CC(F)(F)F)oc1Cl + Br: exchange of bromine for chlorine; 1.0; 0.9
CC(=O)C1Cc2cc3c(P(C)C)ccc(Cl)c3c(NO)c2C1Br + ClCl -> CP(C)c1ccc(Cl)c2c(NO)c3c(cc12)CC(C(=O)CCl)C3Br + Cl: chlorination of a saturated carbon; -23.7; -22.7